**Molecules in contact, computed (gas phase, best geometry found, against the relaxed molecules far apart, machine-learned potential, ±0.4 kJ/mol)**

pair: energy gained on contact (kJ/mol)
C#CC#C with c1cnc[nH]1: 22